**Computed bond strengths of O=C(OCF)C(O)C(F)(F)F (isolated molecules, 298.15 K, ±0.02 eV)**

bond	radicals formed	bond dissociation enthalpy (eV)
C-O	O=[C]C(O)C(F)(F)F + [O]CF	4.152
C-O	[O]C(=O)C(O)C(F)(F)F + [CH2]F	4.208
C-F	[CH2]OC(=O)C(O)C(F)(F)F + fluorine atom, [F]	4.974
C-C	O=[C]OCF + O[CH]C(F)(F)F	3.741
C-O	O=C([CH]C(F)(F)F)OCF + hydroxyl radical, [OH]	4.033
C-C	O=C([CH]O)OCF + F[C](F)F	3.435
C-F	O=C(OCF)C(O)[C](F)F + fluorine atom, [F]	5.473
C-H	O=C(O[CH]F)C(O)C(F)(F)F + hydrogen atom, [H]	4.444
C-H	O=C(OCF)[C](O)C(F)(F)F + hydrogen atom, [H]	3.804
O-H	[O]C(C(=O)OCF)C(F)(F)F + hydrogen atom, [H]	4.875